Electron affinities of radicals, calculated (isolated molecules, 298.15 K, from a machine-learned potential, ±0.5 kcal/mol)

radical: anion | electron affinity (kcal/mol)
[CH2]C(=O)c1coc(SC)n1: [CH2-]C(=O)c1coc(SC)n1 | 48.9